## Computed reaction thermochemistry (gas phase, 298.15 K, machine-learned potential, ±3 kJ/mol)

| reaction | type | reaction enthalpy (kJ/mol) |
| --- | --- | --- |
| FC(F)(F)c1ccnc(-c2ccccc2)c1 + nitric acid (O[N+](=O)[O-]) = O=[N+]([O-])c1cc(C(F)(F)F)cc(-c2ccccc2)n1 + water (O) | nitration of the aromatic ring with nitric acid | -115.0 |
| FC(F)(F)c1ccnc(-c2ccccc2)c1 + methane (C) = Cc1ccnc(-c2ccccc2)c1 + fluoroform (FC(F)F) | exchange of groups with methane | 13.3 |
| FC(F)(F)c1ccnc(-c2ccccc2)c1 + nitric acid (O[N+](=O)[O-]) = O=[N+]([O-])c1ccccc1-c1cc(C(F)(F)F)ccn1 + water (O) | nitration of the aromatic ring with nitric acid | -106.0 |
| FC(F)(F)c1ccnc(-c2ccccc2)c1 + chlorine (ClCl) = FC(F)(F)c1cc(-c2ccccc2)ncc1Cl + hydrogen chloride (Cl) | chlorination of the aromatic ring | -107.0 |
| CCCCCCCC(C)=O + methane (C) = ethane (CC) + CCCCCCCC=O | exchange of groups with methane | 39.0 |
| CCCCCCCC(C)=O + hydroxylamine (NO) = CCCCCCCC(C)=NO + water (O) | oxime formation | -45.3 |
| CCCCCCCC(C)=O + hydrogen cyanide (C#N) = CCCCCCCC(C)(O)C#N | addition of hydrogen cyanide to the carbonyl group | -43.2 |
| CCCCCCCC(C)=O + water (O) = CCCCCCCC(C)(O)O | hydration of the carbonyl group | -19.5 |
| COC(=O)C(=O)CS + hydrogen cyanide (C#N) = COC(=O)C(O)(C#N)CS | addition of hydrogen cyanide to the carbonyl group | -67.4 |
| COC(=O)C(=O)CS + hydrogen ([H][H]) = COC(=O)C(O)CS | hydrogenation of the C=O bond | -99.5 |
| COC(=O)C(=O)CS + methane (C) = COC(=O)C(C)=O + methanethiol (CS) | exchange of groups with methane | 8.4 |
| COC(=O)C(=O)CS + chlorine (ClCl) = O=C(CS)C(=O)OCCl + hydrogen chloride (Cl) | chlorination of a saturated carbon | -113.2 |
| CN(C)C=NC(=O)CC1CCC1 + hydrogen ([H][H]) = CN(C)CNC(=O)CC1CCC1 | hydrogenation of the C=N bond | -73.4 |
| CN(C)C=NC(=O)CC1CCC1 + methane (C) = CC(=O)N=CN(C)C + methylcyclobutane (CC1CCC1) | exchange of groups with methane | 12.4 |
| CN(C)C=NC(=O)CC1CCC1 + methane (C) = ethylcyclobutane (CCC1CCC1) + CN(C)C=NC=O | exchange of groups with methane | 41.2 |
| CN(C)C=NC(=O)CC1CCC1 + hydrogen ([H][H]) = CCC(C)CC(=O)N=CN(C)C | opening of the four-membered ring with hydrogen | -146.1 |
| CC(=O)NCOCNC(C)=O + chlorine (ClCl) = CC(=O)NCOC(Cl)NC(C)=O + hydrogen chloride (Cl) | chlorination of a saturated carbon | -119.2 |
| CC(=O)NCOCNC(C)=O + water (O) = CC(=O)NCOCN + acetic acid (CC(=O)O) | hydrolysis of the C(=O)-N bond | 23.4 |
| CC(=O)NCOCNC(C)=O + methane (C) = ethane (CC) + CC(=O)NCOCNC=O | exchange of groups with methane | 40.2 |
| CC(=O)NCOCNC(C)=O + chlorine (ClCl) = CC(=O)NCOCNC(=O)CCl + hydrogen chloride (Cl) | chlorination of a saturated carbon | -93.4 |